Heats of reaction (computed, gas phase, 298.15 K, ±0.019 to 0.06 eV)

reaction                                                                                                                  type                                                ΔH (eV)
OC(c1cnc2ccccc2c1)C1CCSCC1 + O[N+](=O)[O-] -> O=[N+]([O-])c1ccc2cc(C(O)C3CCSCC3)cnc2c1 + O                                nitration of the aromatic ring with nitric acid     -1.266
OC(c1cnc2ccccc2c1)C1CCSCC1 + O[N+](=O)[O-] -> O=[N+]([O-])c1cccc2ncc(C(O)C3CCSCC3)cc12 + O                                nitration of the aromatic ring with nitric acid     -1.168
OC(c1cnc2ccccc2c1)C1CCSCC1 + ClCl -> OC(c1cnc2ccccc2c1)C1CCSCC1Cl + Cl                                                    chlorination of a saturated carbon                  -1.374
OC(c1cnc2ccccc2c1)C1CCSCC1 -> O=C(c1cnc2ccccc2c1)C1CCSCC1 + [H][H]                                                        loss of hydrogen from the alcohol                   0.611
CC(=NO)C(F)(F)F + C -> CC(F)(F)F + CC=NO                                                                                  exchange of groups with methane                     -0.094
CC(=NO)C(F)(F)F + ClCl -> ON=C(CCl)C(F)(F)F + Cl                                                                          chlorination of a saturated carbon                  -0.972
CC(=NO)C(F)(F)F + [H][H] -> CC(NO)C(F)(F)F                                                                                hydrogenation of the C=N bond                       -0.709
COC(F)(CC(C)C)OC + C -> CC(C)C + COC(C)(F)OC                                                                              exchange of groups with methane                     0.064
COC(F)(CC(C)C)OC + ClCl -> COC(F)(CC(C)C)OCCl + Cl                                                                        chlorination of a saturated carbon                  -1.296
COC(F)(CC(C)C)OC + ClCl -> COC(F)(CC(C)CCl)OC + Cl                                                                        chlorination of a saturated carbon                  -1.228
COC(F)(CC(C)C)OC + C -> CCC(C)C + COC(F)OC                                                                                exchange of groups with methane                     0.339
CC(Cl)c1ccc(C(F)(F)F)cc1 + O[N+](=O)[O-] -> CC(Cl)c1ccc(C(F)(F)F)cc1[N+](=O)[O-] + O                                      nitration of the aromatic ring with nitric acid     -1.101
CC(Cl)c1ccc(C(F)(F)F)cc1 + C -> Cc1ccc(C(C)Cl)cc1 + FC(F)F                                                                exchange of groups with methane                     0.224
CC(Cl)c1ccc(C(F)(F)F)cc1 + C -> CC + FC(F)(F)c1ccc(CCl)cc1                                                                exchange of groups with methane                     0.249
CC(Cl)c1ccc(C(F)(F)F)cc1 + O[N+](=O)[O-] -> CC(Cl)c1ccc(C(F)(F)F)c([N+](=O)[O-])c1 + O                                    nitration of the aromatic ring with nitric acid     -0.938
O=C=NCB(O)O + ClCl -> O=C=NC(Cl)B(O)O + Cl                                                                                chlorination of a saturated carbon                  -1.143
NC(=O)c1cc(C2CC2)nc(C(=O)O)n1 + [H][H] -> CC(C)c1cc(C(N)=O)nc(C(=O)O)n1                                                   opening of the three-membered ring with hydrogen    -1.511
NC(=O)c1cc(C2CC2)nc(C(=O)O)n1 + ClCl -> NC(=O)c1cc(C2(Cl)CC2)nc(C(=O)O)n1 + Cl                                            chlorination of a saturated carbon                  -1.082
NC(=O)c1cc(C2CC2)nc(C(=O)O)n1 + ClCl -> NC(=O)c1cc(C2CC2Cl)nc(C(=O)O)n1 + Cl                                              chlorination of a saturated carbon                  -1.156
NC(=O)c1cc(C2CC2)nc(C(=O)O)n1 + O -> N + O=C(O)c1cc(C2CC2)nc(C(=O)O)n1                                                    hydrolysis of the C(=O)-N bond                      0.229
NCN=CCS + [H][H] -> NCNCCS                                                                                                hydrogenation of the C=N bond                       -0.897
NCN=CCS + ClCl -> NCN=CC(S)Cl + Cl                                                                                        chlorination of a saturated carbon                  -1.151
NCN=CCS + C -> CC=NCN + CS                                                                                                exchange of groups with methane                     0.133
NCN=CCS + C -> C=NCN + CCS                                                                                                exchange of groups with methane                     0.353
CC(C)c1cccc(OCBr)c1 + N -> CC(C)c1cccc(OCN)c1 + Br                                                                        exchange of bromine for amino                       -0.013
CC(C)c1cccc(OCBr)c1 + ClCl -> CC(CCl)c1cccc(OCBr)c1 + Cl                                                                  chlorination of a saturated carbon                  -1.247
CC(C)c1cccc(OCBr)c1 + O[N+](=O)[O-] -> CC(C)c1ccc([N+](=O)[O-])c(OCBr)c1 + O                                              nitration of the aromatic ring with nitric acid     -1.052
CC(C)c1cccc(OCBr)c1 + ClCl -> CC(C)c1cc(Cl)cc(OCBr)c1 + Cl                                                                chlorination of the aromatic ring                   -1.270
CC(=O)C1CCC(C2CC2)C1 + CN -> CN=C(C)C1CCC(C2CC2)C1 + O                                                                    imine formation with methylamine                    0.030
CC(=O)C1CCC(C2CC2)C1 + C -> CC + O=CC1CCC(C2CC2)C1                                                                        exchange of groups with methane                     0.420
CC(=O)C1CCC(C2CC2)C1 + C#N -> CC(O)(C#N)C1CCC(C2CC2)C1                                                                    addition of hydrogen cyanide to the carbonyl group  -0.489
CC(=O)C1CCC(C2CC2)C1 + ClCl -> O=C(CCl)C1CCC(C2CC2)C1 + Cl                                                                chlorination of a saturated carbon                  -1.086
COCC=CCC(=O)O + O -> COCCC(O)CC(=O)O                                                                                      addition of water to the C=C bond                   -0.633
COCC=CCC(=O)O + O -> COCC(O)CCC(=O)O                                                                                      addition of water to the C=C bond                   -0.606
COCC=CCC(=O)O + Br -> COCCC(Br)CC(=O)O                                                                                    addition of hydrogen bromide to the C=C bond        -0.796
COCC=CCC(=O)O + C -> CC=CCC(=O)O + COC                                                                                    exchange of groups with methane                     0.185
CC(=O)Nc1ccc(Oc2nc[nH]n2)nc1C(=O)Oc1nnns1 + O -> CC(=O)Nc1ccc(Oc2nc[nH]n2)nc1C(=O)O + Oc1nnns1                            hydrolysis of the C(=O)-O bond                      -0.385
CC(=O)Nc1ccc(Oc2nc[nH]n2)nc1C(=O)Oc1nnns1 + O[N+](=O)[O-] -> CC(=O)Nc1cc([N+](=O)[O-])c(Oc2nc[nH]n2)nc1C(=O)Oc1nnns1 + O  nitration of the aromatic ring with nitric acid     -0.858
CC(=O)Nc1ccc(Oc2nc[nH]n2)nc1C(=O)Oc1nnns1 + ClCl -> CC(=O)Nc1c(Cl)cc(Oc2nc[nH]n2)nc1C(=O)Oc1nnns1 + Cl                    chlorination of the aromatic ring                   -0.928
CC(=O)Nc1ccc(Oc2nc[nH]n2)nc1C(=O)Oc1nnns1 + C -> CC(=O)Nc1ccc(Oc2nc[nH]n2)nc1C + O=COc1nnns1                              exchange of groups with methane                     0.480
O=Cc1ccc(OS(=O)(=O)O)o1 + [H][H] -> O=S(=O)(O)Oc1ccc(CO)o1                                                                hydrogenation of the C=O bond                       -0.714
O=Cc1ccc(OS(=O)(=O)O)o1 + ClCl -> O=Cc1oc(OS(=O)(=O)O)cc1Cl + Cl                                                          chlorination of the aromatic ring                   -1.082
O=Cc1ccc(OS(=O)(=O)O)o1 + NO -> O=S(=O)(O)Oc1ccc(C=NO)o1 + O                                                              oxime formation                                     -0.629
O=Cc1ccc(OS(=O)(=O)O)o1 + ClCl -> O=Cc1cc(Cl)c(OS(=O)(=O)O)o1 + Cl                                                        chlorination of the aromatic ring                   -1.052